Proton affinities, calculated (gas phase, 298.15 K, machine-learned potential, ±2 kJ/mol)

CS(=O)(=O)CC(O)CBr:

ion formed	atom	proton affinity (kJ/mol)
CS(=O)(=[OH+])CC(O)CBr	O	834
CS(=O)(=O)CC([OH2+])CBr	O	826

CS(=O)(=O)CC(O)CC(F)(F)F:

ion formed	atom	proton affinity (kJ/mol)
CS(=O)(=[OH+])CC(O)CC(F)(F)F	O	828

CS(=O)(=O)CC(O)CC(N)=O:

ion formed	atom	proton affinity (kJ/mol)
CS(=O)(=O)CC(O)CC(N)=[OH+]	O	914

CS(=O)(=O)CC(O)CC1CC1:

ion formed	atom	proton affinity (kJ/mol)
CS(=O)(=O)CC([OH2+])CC1CC1	O	859
CS(=O)(=[OH+])CC(O)CC1CC1	O	857